**Computed enthalpies of isomers of C13H18N4O2S (gas phase, 298.15 K, machine-learned potential, ±1.3 kJ/mol)**

{"isomer": "C=C(OC)[C@H]1CCCC[C@H]1/N=C(/C(C)=O)c1nnsn1", "delta_h_relative_to_the_lowest_isomer_listed_kj_per_mol": 0}
{"isomer": "C=C(OC)[C@H]1CCCC[C@@H]1/N=C(/C(C)=O)c1nnsn1", "delta_h_relative_to_the_lowest_isomer_listed_kj_per_mol": 2}
{"isomer": "C=C(OC)[C@H]1CCCC[C@@H]1/N=C(\\C(C)=O)c1nnsn1", "delta_h_relative_to_the_lowest_isomer_listed_kj_per_mol": 12}
{"isomer": "C=C(OC)[C@H]1CCCC[C@H]1/N=C(\\C(C)=O)c1nnsn1", "delta_h_relative_to_the_lowest_isomer_listed_kj_per_mol": 17}